Computed positions (Å), relaxed molecules. Atoms in the order of the SMILES, hydrogens last

{"atoms": ["N", "C", "C", "O", "N", "C", "C", "O", "C", "C", "C", "C", "F", "C", "C", "H", "H", "H", "H", "H", "H", "H", "H", "H", "H", "H", "H", "H"],
 "positions": [[-0.421, 2.296, 0.037], [-0.858, 0.981, 0.498], [-0.892, -0.017, -0.662], [-1.588, -1.024, -0.591], [-0.093, 0.279, -1.696], [0.168, -0.642, -2.794], [-1.004, -0.828, -3.745], [-1.985, -1.714, -3.262], [0.083, 0.432, 1.548], [-0.382, -0.521, 2.453], [0.47, -1.081, 3.396], [1.79, -0.672, 3.418], [2.619, -1.205, 4.33], [2.287, 0.267, 2.534], [1.422, 0.814, 1.591], [-1.163, 2.746, -0.482], [-0.215, 2.886, 0.834], [-1.87, 0.976, 0.909], [0.416, 1.146, -1.619], [1.019, -0.241, -3.342], [0.449, -1.614, -2.384], [-1.431, 0.155, -3.974], [-0.627, -1.252, -4.678], [-2.03, -1.607, -2.3], [-1.416, -0.835, 2.411], [0.126, -1.819, 4.104], [3.327, 0.554, 2.583], [1.796, 1.542, 0.884]]}

Bonds of each atom but hydrogen, with their lengths:
N1: C2 1.460, H16 1.011, H17 1.013
C2: N1 1.460, C3 1.531, C9 1.513, H18 1.092
C3: C2 1.531, O4 1.226, N5 1.340
O4: C3 1.226
N5: C3 1.340, C6 1.457, H19 1.008
C6: N5 1.457, C7 1.521, H20 1.089, H21 1.092
C7: C6 1.521, O8 1.407, H22 1.096, H23 1.092
O8: C7 1.407, H24 0.969
C9: C2 1.513, C10 1.394, C15 1.393
C10: C9 1.394, C11 1.389, H25 1.081
C11: C10 1.389, C12 1.382, H26 1.079
C12: C11 1.382, F13 1.343, C14 1.382
F13: C12 1.343
C14: C12 1.382, C15 1.392, H27 1.080
C15: C9 1.393, C14 1.392, H28 1.082

Double bond: C3=O4
Aromatic bonds: C9:C10, C9:C15, C10:C11, C11:C12, C12:C14, C14:C15

C2 [C@@H]: H18, C3, C9 clockwise seen from N1

SMILES: N[C@@H](C(=O)NCCO)c1ccc(F)cc1


{"atoms": ["C", "C", "C", "N", "S", "C", "O", "H", "H", "H", "H", "H", "H", "H", "H", "H", "H", "H"],
 "positions": [[0.173, -1.304, -1.273], [-0.239, -0.292, -0.215], [-0.86, -0.966, 1.004], [-1.668, -0.021, 1.761], [1.243, 0.612, 0.34], [1.32, 1.779, -1.022], [0.871, 1.411, 1.539], [-0.709, -1.822, -1.643], [0.852, -2.045, -0.851], [0.667, -0.84, -2.125], [-0.948, 0.442, -0.603], [-0.06, -1.445, 1.587], [-1.51, -1.766, 0.644], [-2.106, -0.487, 2.544], [-1.062, 0.701, 2.132], [1.465, 1.251, -1.962], [0.398, 2.358, -1.029], [2.17, 2.429, -0.827]]}

Bonds of each atom but hydrogen, with their lengths:
C1: C2 1.521, H8 1.088, H9 1.090, H10 1.089
C2: C1 1.521, C3 1.525, S5 1.823, H11 1.092
C3: C2 1.525, N4 1.456, H12 1.100, H13 1.092
N4: C3 1.456, H14 1.011, H15 1.013
S5: C2 1.823, C6 1.795, O7 1.488
C6: S5 1.795, H16 1.088, H17 1.089, H18 1.088
O7: S5 1.488

Double bond: S5=O7

C2 [C@@H]: H11, C3, S5 clockwise seen from C1

SMILES: C[C@@H](CN)[S@@](C)=O


{"atoms": ["C", "C", "C", "C", "C", "S", "O", "C", "H", "H", "H", "H", "H", "H", "H", "H", "H", "H"],
 "positions": [[-0.916, 0.169, -2.213], [0.332, 0.014, -1.776], [1.082, 1.052, -1.002], [1.415, 0.589, 0.426], [0.158, 0.28, 1.188], [-0.881, 1.415, 1.731], [-0.005, -1.034, 1.309], [-1.202, -1.5, 1.937], [-1.459, 1.089, -2.037], [-1.423, -0.614, -2.757], [0.846, -0.925, -1.957], [0.497, 1.969, -0.946], [2.024, 1.285, -1.505], [2.037, -0.306, 0.398], [1.95, 1.38, 0.945], [-1.121, -2.582, 1.932], [-1.268, -1.115, 2.952], [-2.069, -1.168, 1.373]]}

Bonds of each atom but hydrogen, with their lengths:
C1: C2 1.331, H9 1.083, H10 1.080
C2: C1 1.331, C3 1.496, H11 1.086
C3: C2 1.496, C4 1.538, H12 1.089, H13 1.093
C4: C3 1.538, C5 1.502, H14 1.090, H15 1.087
C5: C4 1.502, S6 1.632, O7 1.330
S6: C5 1.632
O7: C5 1.330, C8 1.430
C8: O7 1.430, H16 1.085, H17 1.088, H18 1.086

Double bonds: C1=C2, C5=S6

SMILES: C=CCCC(=S)OC


{"atoms": ["N", "C", "C", "C", "C", "C", "O", "C", "C", "C", "H", "H", "H", "H", "H", "H", "H", "H", "H", "H", "H", "H", "H", "H", "H"],
 "positions": [[0.581, 2.784, -1.393], [0.54, 2.204, -0.063], [0.507, 0.694, 0.079], [0.536, -0.122, -0.981], [0.567, -1.62, -0.982], [-0.682, -2.194, -1.641], [-1.869, -1.822, -0.959], [0.533, 0.244, 1.502], [-0.609, 0.608, 2.42], [-0.368, -0.827, 2.051], [1.383, 2.446, -1.907], [-0.24, 2.52, -1.922], [1.411, 2.566, 0.491], [-0.323, 2.617, 0.461], [0.535, 0.336, -1.967], [0.666, -2.01, 0.028], [1.435, -1.96, -1.555], [-0.654, -3.281, -1.624], [-0.726, -1.873, -2.688], [-1.862, -0.864, -0.887], [1.512, 0.309, 1.962], [-1.466, 1.09, 1.972], [-0.376, 0.932, 3.422], [0.042, -1.481, 2.806], [-1.068, -1.293, 1.374]]}

Bonds of each atom but hydrogen, with their lengths:
N1: C2 1.452, H11 1.011, H12 1.012
C2: N1 1.452, C3 1.517, H13 1.094, H14 1.091
C3: C2 1.517, C4 1.338, C8 1.493
C4: C3 1.338, C5 1.498, H15 1.087
C5: C4 1.498, C6 1.524, H16 1.087, H17 1.094
C6: C5 1.524, O7 1.419, H18 1.087, H19 1.096
O7: C6 1.419, H20 0.961
C8: C3 1.493, C9 1.510, C10 1.503, H21 1.084
C9: C8 1.510, C10 1.501, H22 1.080, H23 1.079
C10: C8 1.503, C9 1.501, H24 1.080, H25 1.080

Double bond: C3=C4

C3=C4 E: C2 and C5 on opposite sides

SMILES: NC/C(=C/CCO)C1CC1


{"atoms": ["C", "N", "C", "S", "C", "O", "O", "C", "O", "C", "O", "H", "H", "H", "H", "H", "H", "H", "H", "H", "H", "H"],
 "positions": [[1.33, 1.53, 0.324], [0.527, 0.531, -0.367], [1.138, -0.738, -0.645], [1.085, -1.888, 0.737], [-0.612, -2.341, 0.876], [1.454, -1.16, 1.919], [1.838, -3.035, 0.329], [-0.765, 0.711, -0.732], [-1.423, -0.176, -1.265], [-1.418, 2.061, -0.473], [-2.744, 2.029, -0.906], [0.827, 2.49, 0.308], [1.511, 1.228, 1.353], [2.286, 1.638, -0.188], [2.205, -0.617, -0.835], [0.655, -1.218, -1.492], [-0.936, -2.802, -0.052], [-0.649, -3.052, 1.699], [-1.206, -1.462, 1.1], [-1.372, 2.287, 0.596], [-0.861, 2.838, -1.004], [-2.869, 1.145, -1.283]]}

Bonds of each atom but hydrogen, with their lengths:
C1: N2 1.456, H12 1.084, H13 1.088, H14 1.090
N2: C1 1.456, C3 1.436, C8 1.355
C3: N2 1.436, S4 1.799, H15 1.091, H16 1.087
S4: C3 1.799, C5 1.762, O6 1.436, O7 1.431
C5: S4 1.762, H17 1.086, H18 1.088, H19 1.084
O6: S4 1.436
O7: S4 1.431
C8: N2 1.355, O9 1.226, C10 1.522
O9: C8 1.226
C10: C8 1.522, O11 1.395, H20 1.094, H21 1.094
O11: C10 1.395, H22 0.969

Double bonds: S4=O6, S4=O7, C8=O9

SMILES: CN(CS(C)(=O)=O)C(=O)CO


{"atoms": ["N", "C", "O", "C", "C", "O", "N", "O", "O", "H", "H", "H", "H", "H", "H"],
 "positions": [[-1.454, 1.901, -0.954], [-0.266, 1.469, -0.461], [0.367, 2.088, 0.371], [0.265, 0.18, -1.064], [0.898, -0.683, -0.001], [-0.212, -1.134, 0.801], [0.179, -1.899, 1.907], [1.359, -2.104, 2.049], [-0.747, -2.26, 2.575], [-2.038, 1.295, -1.499], [-1.867, 2.711, -0.527], [-0.509, -0.372, -1.596], [1.036, 0.454, -1.786], [1.411, -1.544, -0.423], [1.578, -0.1, 0.612]]}

Bonds of each atom but hydrogen, with their lengths:
N1: C2 1.357, H10 1.003, H11 1.004
C2: N1 1.357, O3 1.215, C4 1.519
O3: C2 1.215
C4: C2 1.519, C5 1.508, H12 1.089, H13 1.091
C5: C4 1.508, O6 1.442, H14 1.087, H15 1.085
O6: C5 1.442, N7 1.400
N7: O6 1.400, O8 1.206, O9 1.198
O8: N7 1.206
O9: N7 1.198

Double bonds: C2=O3, N7=O8

SMILES: NC(=O)CCO[N+](=O)[O-]